## Vibrations, computed (isolated molecules, harmonic)

### C=C[C@H](OC(=O)CC(=C)C)N(C)C, C10H17NO2

Frequencies (harmonic, cm-1): 9, 22, 50, 52, 88, 104, 145, 176, 189, 210, 229, 244, 295, 319, 344, 387, 402, 416, 471, 477, 554, 574, 622, 690, 703, 776, 862, 873, 916, 918, 957, 961, 963, 994, 1002, 1024, 1050, 1075, 1076, 1096, 1124, 1132, 1165, 1194, 1235, 1269, 1311, 1323, 1323, 1348, 1378, 1406, 1421, 1444, 1452, 1456, 1475, 1476, 1489, 1490, 1501, 1503, 1513, 1529, 1697, 1705, 1783, 2981, 2992, 3034, 3068, 3083, 3090, 3093, 3097, 3128, 3131, 3135, 3138, 3145, 3151, 3175, 3234, 3245
Zero-point energy: 7.028 eV
Entropy at 298.15 K (vibrations below 60 cm^-1 counted as 60): 516.8 J/(mol K)
Rotational constants (GHz): 1.274, 0.488, 0.454

### C=C[C@H](OC(=O)CC(=C)C)Oc1ccccc1, C14H16O3

Frequencies (harmonic, cm-1): 13, 26, 36, 53, 62, 88, 92, 128, 145, 187, 202, 253, 256, 298, 367, 374, 402, 416, 423, 444, 493, 516, 579, 600, 606, 626, 680, 702, 706, 765, 771, 842, 846, 854, 911, 920, 934, 947, 957, 964, 983, 991, 999, 1009, 1014, 1018, 1048, 1053, 1072, 1105, 1136, 1171, 1192, 1198, 1218, 1220, 1271, 1312, 1316, 1328, 1358, 1363, 1387, 1392, 1415, 1447, 1462, 1481, 1490, 1494, 1507, 1534, 1640, 1652, 1703, 1713, 1791, 3031, 3043, 3098, 3099, 3114, 3132, 3145, 3152, 3185, 3187, 3192, 3205, 3211, 3215, 3234, 3247
Zero-point energy: 7.343 eV
Entropy at 298.15 K (vibrations below 60 cm^-1 counted as 60): 555.9 J/(mol K)
Rotational constants (GHz): 0.619, 0.304, 0.223